Bond lengths and angles (computed, gas phase, atoms numbered as in the SMILES, hydrogens last):

C=C(C)/C=C/[C@H](C=O)C(C)(C)C:

bond: length (Å)
C1=C2: 1.341
C2-C3: 1.500
C2-C4: 1.461
C4=C5: 1.340
C5-C6: 1.499
C6-C7: 1.512
C7=O8: 1.207
C6-C9: 1.559
C9-C10: 1.529
C9-C11: 1.526
C9-C12: 1.528

angle: value (degrees)
C1-C2-C3: 121.7
C1-C2-C4: 119.5
C3-C2-C4: 118.8
C2-C4-C5: 125.2
C4-C5-C6: 123.5
C5-C6-C7: 108.4
C5-C6-C9: 113.8
C7-C6-C9: 110.9
C6-C7-O8: 124.3
C6-C9-C10: 111.9
C6-C9-C11: 108.6
C6-C9-C12: 108.8
C10-C9-C11: 109.3
C10-C9-C12: 109.3

C=C(C)/C=C\[C@H](C=O)C(C)(C)C:

bond: length (Å)
C1=C2: 1.339
C2-C3: 1.503
C2-C4: 1.472
C4=C5: 1.341
C5-C6: 1.502
C6-C7: 1.512
C7=O8: 1.208
C6-C9: 1.554
C9-C10: 1.527
C9-C11: 1.528
C9-C12: 1.529

angle: value (degrees)
C1-C2-C3: 121.8
C1-C2-C4: 123.2
C3-C2-C4: 114.9
C2-C4-C5: 128.2
C4-C5-C6: 126.4
C5-C6-C7: 107.7
C5-C6-C9: 113.6
C7-C6-C9: 111.9
C6-C7-O8: 124.0
C6-C9-C10: 108.0
C6-C9-C11: 108.3
C6-C9-C12: 113.1
C10-C9-C11: 109.1
C10-C9-C12: 109.2

C=C(C)/C=C/[C@H](C=O)C(N)=O:

bond: length (Å)
C1=C2: 1.341
C2-C3: 1.499
C2-C4: 1.461
C4=C5: 1.340
C5-C6: 1.494
C6-C7: 1.523
C7=O8: 1.205
C6-C9: 1.535
C9-N10: 1.352
C9=O11: 1.216

angle: value (degrees)
C1-C2-C3: 121.9
C1-C2-C4: 119.4
C3-C2-C4: 118.6
C2-C4-C5: 125.0
C4-C5-C6: 123.3
C5-C6-C7: 112.1
C5-C6-C9: 116.4
C7-C6-C9: 107.0
C6-C7-O8: 123.1
C6-C9-N10: 115.9
C6-C9-O11: 120.5
N10-C9-O11: 123.5

C=C(C)/C=C/[C@H](C=O)CC:

bond: length (Å)
C1=C2: 1.341
C2-C3: 1.499
C2-C4: 1.461
C4=C5: 1.340
C5-C6: 1.502
C6-C7: 1.516
C7=O8: 1.206
C6-C9: 1.525
C9-C10: 1.521

angle: value (degrees)
C1-C2-C3: 121.7
C1-C2-C4: 119.5
C3-C2-C4: 118.7
C2-C4-C5: 125.2
C4-C5-C6: 124.4
C5-C6-C7: 107.6
C5-C6-C9: 112.7
C7-C6-C9: 112.0
C6-C7-O8: 124.6
C6-C9-C10: 112.3

C=C(C)/C=C\[C@H](C=O)CC(=O)O:

bond: length (Å)
C1=C2: 1.343
C2-C3: 1.501
C2-C4: 1.466
C4=C5: 1.343
C5-C6: 1.505
C6-C7: 1.514
C7=O8: 1.206
C6-C9: 1.521
C9-C10: 1.503
C10=O11: 1.205
C10-O12: 1.346

angle: value (degrees)
C1-C2-C3: 120.2
C1-C2-C4: 117.3
C3-C2-C4: 122.5
C2-C4-C5: 131.9
C4-C5-C6: 130.7
C5-C6-C7: 108.3
C5-C6-C9: 111.3
C7-C6-C9: 111.1
C6-C7-O8: 124.6
C6-C9-C10: 111.1
C9-C10-O11: 125.4
C9-C10-O12: 112.1
O11-C10-O12: 122.5

C=C(C)/C=C/[C@H](C=O)CCO:

bond: length (Å)
C1=C2: 1.341
C2-C3: 1.499
C2-C4: 1.462
C4=C5: 1.340
C5-C6: 1.503
C6-C7: 1.516
C7=O8: 1.209
C6-C9: 1.532
C9-C10: 1.522
C10-O11: 1.416

angle: value (degrees)
C1-C2-C3: 121.8
C1-C2-C4: 119.5
C3-C2-C4: 118.7
C2-C4-C5: 124.9
C4-C5-C6: 123.6
C5-C6-C7: 108.7
C5-C6-C9: 114.3
C7-C6-C9: 112.6
C6-C7-O8: 125.4
C6-C9-C10: 114.6
C9-C10-O11: 113.5